Vibrations (calculated, gas phase, harmonic):

CC[C@H](NC1CC1)C(=O)O, C7H13NO2

Vibrational wavenumbers, cm⁻¹: 51, 64, 87, 89, 135, 203, 227, 277, 332, 348, 418, 493, 531, 597, 651, 738, 772, 780, 800, 845, 849, 882, 918, 968, 1021, 1042, 1053, 1075, 1115, 1121, 1149, 1152, 1197, 1204, 1221, 1248, 1288, 1310, 1324, 1377, 1403, 1414, 1425, 1461, 1489, 1499, 1506, 1517, 1526, 1810, 3041, 3056, 3072, 3099, 3111, 3119, 3124, 3149, 3155, 3240, 3252, 3522, 3766
Zero-point energy: 524.6 kJ/mol
Entropy at 298.15 K (vibrations below 60 cm^-1 counted as 60): 432.5 J/(mol K)
Rotational constants (GHz): 1.920, 0.873, 0.738

CC[C@H](NCCO)C(=O)O, C6H13NO3

Vibrational wavenumbers, cm⁻¹: 43, 51, 93, 103, 139, 161, 189, 238, 260, 317, 333, 356, 444, 490, 581, 664, 734, 778, 801, 874, 889, 891, 923, 967, 1028, 1080, 1101, 1111, 1126, 1166, 1178, 1213, 1258, 1269, 1287, 1309, 1322, 1369, 1384, 1400, 1424, 1432, 1462, 1487, 1496, 1509, 1511, 1517, 1522, 1843, 2995, 3009, 3023, 3038, 3043, 3070, 3075, 3095, 3116, 3124, 3502, 3546, 3866
Zero-point energy: 524.1 kJ/mol
Entropy at 298.15 K (vibrations below 60 cm^-1 counted as 60): 445.1 J/(mol K)
Rotational constants (GHz): 1.659, 0.835, 0.613